Reaction thermochemistry, calculated (gas phase, 298.15 K, ±0.02 to 0.05 eV)

reaction	type	ΔH (eV)
CCC1CC(=O)N(C(C)=O)C1 + chlorine, ClCl → CC(=O)N1CC(C(C)Cl)CC1=O + hydrogen chloride, Cl	chlorination of a saturated carbon	-1.346
CCC1CC(=O)N(C(C)=O)C1 + methane, C → ethane, CC + CC(=O)N1CC(C)CC1=O	exchange of groups with methane	0.119
CCC1CC(=O)N(C(C)=O)C1 + methane, C → ethane, CC + CCC1CC(=O)N(C=O)C1	exchange of groups with methane	0.370
CCC1CC(=O)N(C(C)=O)C1 + chlorine, ClCl → CC(=O)N1CC(CCCl)CC1=O + hydrogen chloride, Cl	chlorination of a saturated carbon	-1.228
CN(CN)C(=O)C[N+](=O)[O-] + chlorine, ClCl → CN(C(=O)C[N+](=O)[O-])C(N)Cl + hydrogen chloride, Cl	chlorination of a saturated carbon	-1.297
CN(CN)C(=O)C[N+](=O)[O-] + water, O → CNCN + O=C(O)C[N+](=O)[O-]	hydrolysis of the C(=O)-N bond	0.399
CN(CN)C(=O)C[N+](=O)[O-] + chlorine, ClCl → NCN(CCl)C(=O)C[N+](=O)[O-] + hydrogen chloride, Cl	chlorination of a saturated carbon	-1.279
CN(CN)C(=O)C[N+](=O)[O-] + 3 hydrogen, [H][H] → CN(CN)C(=O)CN + 2 water, O	reduction of the nitro group with hydrogen	-4.643
O=C(CCl)NO + water, O → hydroxylamine, NO + O=C(O)CCl	hydrolysis of the C(=O)-N bond	0.234
O=C(CCl)NO + water, O → O=C(CO)NO + hydrogen chloride, Cl	exchange of chlorine for hydroxyl	0.178
O=C(CCl)NO + methane, C → CC(=O)NO + chloromethane, CCl	exchange of groups with methane	0.053
O=C(CCl)NO + chlorine, ClCl → O=C(NO)C(Cl)Cl + hydrogen chloride, Cl	chlorination of a saturated carbon	-0.969
C[Si](C)(C)C(O)CC(=O)Cc1ccc(Cl)cc1 + nitric acid, O[N+](=O)[O-] → C[Si](C)(C)C(O)CC(=O)Cc1ccc(Cl)c([N+](=O)[O-])c1 + water, O	nitration of the aromatic ring with nitric acid	-1.002
C[Si](C)(C)C(O)CC(=O)Cc1ccc(Cl)cc1 → C[Si](C)(C)C=CC(=O)Cc1ccc(Cl)cc1 + water, O	loss of water	0.281
C[Si](C)(C)C(O)CC(=O)Cc1ccc(Cl)cc1 + chlorine, ClCl → C[Si](C)(C)C(O)CC(=O)C(Cl)c1ccc(Cl)cc1 + hydrogen chloride, Cl	chlorination of a saturated carbon	-1.138
C[Si](C)(C)C(O)CC(=O)Cc1ccc(Cl)cc1 + water, O → C[Si](C)(C)C(O)CC(O)(O)Cc1ccc(Cl)cc1	hydration of the carbonyl group	-0.255
N#Cc1c[nH]c2cc(F)ccc12 + nitric acid, O[N+](=O)[O-] → N#Cc1c[nH]c2c([N+](=O)[O-])c(F)ccc12 + water, O	nitration of the aromatic ring with nitric acid	-1.102
N#Cc1c[nH]c2cc(F)ccc12 + chlorine, ClCl → N#Cc1c(Cl)[nH]c2cc(F)ccc12 + hydrogen chloride, Cl	chlorination of the aromatic ring	-1.131
N#Cc1c[nH]c2cc(F)ccc12 + water, O → NC(=O)c1c[nH]c2cc(F)ccc12	addition of water to the C≡N bond	-0.744
N#Cc1c[nH]c2cc(F)ccc12 + chlorine, ClCl → N#Cc1c[nH]c2cc(F)c(Cl)cc12 + hydrogen chloride, Cl	chlorination of the aromatic ring	-1.118